Electron affinities of radicals, calculated (isolated molecules, 298.15 K, ±0.03 eV):

radical: anion, electron affinity (eV)
CCOC1(O)C(OC(=O)[C]2CCNCC2)CCCC1(Cl)[N+](=O)[O-]: CCOC1(O)C(OC(=O)[C-]2CCNCC2)CCCC1(Cl)[N+](=O)[O-], 2.199
CCOC1([O])C(OC(=O)C2CCNCC2)CCCC1(Cl)[N+](=O)[O-]: CCOC1([O-])C(OC(=O)C2CCNCC2)CCCC1(Cl)[N+](=O)[O-], 3.692